Geometry, computed (isolated molecules, Å, at the energy minimum):

11
C3H4N2OS
C 1.106 1.165 -0.904
N 1.291 -0.722 -2.032
H -1.407 -1.522 0.837
H 1.159 2.225 -0.734
S 0.202 0.121 1.541
N 0.864 -1.010 -0.894
O 1.484 0.704 -2.091
H -2.079 0.131 0.750
H -1.875 -0.671 2.322
C -1.461 -0.553 1.324
C 0.717 0.131 -0.118

Structure: CSc1conn1

39
C15H18N2O2S2
H -0.465 -3.764 -0.845
H 3.239 -1.200 -0.634
S 2.078 3.113 0.880
H -1.735 -3.282 1.217
C 2.608 -0.599 0.021
H -2.862 0.915 3.549
H 0.719 1.338 -3.495
C 2.387 0.766 -0.631
N 1.104 1.517 -2.585
O 1.360 -1.220 0.235
C -1.162 -1.672 -1.132
O 2.319 -0.382 -2.736
C -0.308 -2.751 -0.470
H 3.367 1.247 -0.723
C 1.912 0.557 -2.076
C -1.838 -1.418 0.012
N -2.720 -0.394 -0.183
H 3.110 -0.463 0.981
C -2.567 0.010 -1.499
C 0.584 3.441 1.645
S -1.980 2.482 2.010
H -3.166 0.815 -1.886
C -1.609 -0.764 -2.131
C -1.873 1.053 3.114
H 0.451 4.317 2.256
H -0.510 -2.061 1.669
C -1.128 -2.450 0.861
C 1.179 -2.480 -0.387
C 1.494 1.642 0.199
H 1.675 -3.263 0.200
C -0.337 2.464 1.376
H 1.608 -2.467 -1.392
H -3.270 0.100 0.495
C 0.184 1.436 0.536
H 0.587 2.108 -1.959
H -1.153 1.240 3.906
H -1.591 0.161 2.559
H -0.378 0.576 0.204
H -1.314 -0.665 -3.162

Structure: CSc1csc([C@@H](COC[C@H]2Cc3[nH]ccc32)C(N)=O)c1

33
C13H15FN2S2
C 0.817 3.489 -3.010
H -1.087 0.734 -1.069
C 2.108 3.703 -3.453
F 3.917 2.142 -0.965
C -1.334 -0.946 0.227
H 2.039 1.912 0.846
H -2.514 -1.222 3.544
C -0.841 -0.329 -1.047
C -1.429 -2.273 0.534
N 3.167 3.250 -2.764
H 2.577 -0.138 -0.350
H -1.368 -0.786 -1.886
H 0.338 1.806 0.407
H -2.873 -4.810 4.562
H -1.978 -3.285 4.691
C 0.667 -0.517 -1.249
C -2.712 -3.836 4.107
H 0.882 -1.584 -1.327
N 0.556 2.819 -1.879
H 1.293 -0.430 0.808
H -1.180 -3.063 -0.160
C 1.591 2.361 -1.182
C -2.147 -1.349 2.541
H -0.033 3.858 -3.567
S -1.816 0.022 1.563
H 2.312 4.244 -4.365
C 1.527 0.069 -0.134
H -3.654 -3.294 4.077
H 0.943 -0.070 -2.207
C -1.898 -2.511 1.863
C 2.884 2.603 -1.671
C 1.349 1.580 0.071
S -2.103 -4.148 2.447

Structure: CSc1csc(CCCCc2nccnc2F)c1

33
C12H11F3N2O3S2
H -0.791 1.542 1.341
C 1.087 3.632 1.045
C 0.861 0.078 1.566
O 1.990 4.410 1.229
H -0.703 3.318 0.100
F 3.047 -0.126 -2.531
H -2.795 -3.972 -1.041
N -0.164 3.985 0.623
C -2.535 -3.765 -0.006
C 0.164 -1.230 1.601
H 0.717 -1.968 2.176
C 2.474 1.651 1.431
O 1.105 0.145 -1.641
C -2.141 -1.131 -0.595
H 3.365 2.250 1.390
C 1.798 -0.538 -2.590
C 0.255 1.290 1.376
H 3.041 -0.432 1.712
H -1.462 -3.837 0.141
F 1.327 -0.301 -3.814
H -3.045 -4.470 0.646
N 1.239 2.254 1.288
C -2.663 -0.271 -1.519
O 0.069 -1.818 0.271
C -0.705 -1.088 -0.568
F 1.762 -1.849 -2.397
H -3.703 -0.133 -1.761
S -1.454 0.594 -2.375
C -0.214 -0.211 -1.491
C 2.273 0.312 1.593
H -0.232 4.941 0.321
H -0.844 -1.141 2.007
S -3.121 -2.121 0.470

Structure: CSc1csc(OC(F)(F)F)c1OCc1ccn(C(N)=O)c1

29
C11H12FN3OS
O -2.334 -0.988 -0.696
H 1.580 0.350 -0.574
C -1.033 3.839 -0.337
N 2.104 -1.522 0.116
H -1.002 4.900 -0.136
C 0.041 -1.104 -0.582
H -0.719 4.042 -2.471
H 4.046 -3.460 0.322
H -0.788 -0.181 1.661
H -1.351 3.308 1.715
N 0.020 -2.362 -0.192
C -1.507 0.638 1.644
F -0.759 1.570 -3.107
H -1.083 -0.493 -2.249
C -1.122 1.084 -0.830
S 1.793 -4.115 0.854
C -1.230 2.939 0.705
C -1.144 -0.388 -1.164
C 3.513 -3.739 1.226
C -0.923 2.012 -1.844
H -2.115 -1.904 -0.482
H -2.496 0.189 1.585
H 3.578 -2.936 1.953
H -1.421 1.186 2.580
C 1.305 -2.570 0.226
N 1.263 -0.589 -0.411
C -1.277 1.565 0.483
H 3.935 -4.651 1.639
C -0.875 3.378 -1.634

Structure: CSc1n[nH]c([C@@H](O)c2c(C)cccc2F)n1

39
C12H20N4OS2
H -1.935 -0.536 0.639
H -0.346 -0.227 2.519
H -1.310 -0.394 -1.006
N -0.441 2.291 -0.337
H -1.990 6.024 -0.240
N -2.251 1.982 0.834
O 0.498 -1.480 -4.099
H 2.219 -2.783 1.032
H -0.821 -2.751 -1.163
C -1.139 -0.103 0.031
H 0.464 0.128 -3.005
C 1.445 -1.299 -1.979
H -0.774 -2.401 1.213
C -2.051 5.989 0.843
S 1.601 -0.180 -0.566
H 1.168 -3.342 -2.472
C 0.198 -0.674 0.511
C 1.573 -1.258 2.443
H 1.435 -1.435 3.508
C 0.571 -0.215 1.925
H -0.344 -1.918 -4.242
H 0.956 0.804 1.953
H 0.054 -4.058 -0.395
C -1.942 3.302 0.682
C 1.286 -2.751 -1.563
C 0.103 -2.994 -0.634
N -0.846 3.549 -0.015
H 1.089 -3.397 2.222
H -2.613 6.844 1.212
H -1.051 5.992 1.266
N 0.322 -0.859 -2.811
H 2.218 -3.071 -1.096
C -1.276 1.374 0.179
C 0.155 -2.202 0.668
H 0.426 2.128 -0.819
H 2.593 -0.906 2.304
C 1.327 -2.532 1.604
S -2.960 4.531 1.376
H 2.389 -1.175 -2.520

Structure: CSc1n[nH]c(C[C@@]23CCC[C@@H]2CC[C@@H](NO)S3)n1